Electron affinities of radicals, computed (gas phase, 298.15 K, machine-learned potential, ±0.03 eV)

| radical | anion | electron affinity (eV) |
| --- | --- | --- |
| [CH2]C(=O)OCC(=O)c1cccc(OC(C)=O)c1 | [CH2-]C(=O)OCC(=O)c1cccc(OC(C)=O)c1 | 2.306 |
| CC(=O)O[CH]C(=O)c1cccc(OC(C)=O)c1 | CC(=O)O[CH-]C(=O)c1cccc(OC(C)=O)c1 | 2.262 |
| [CH2]C(=O)Oc1cccc(C(=O)COC(C)=O)c1 | [CH2-]C(=O)Oc1cccc(C(=O)COC(C)=O)c1 | 2.607 |